## Calculated reaction energies (gas phase, 298.15 K, machine-learned potential, ±3 kJ/mol)

reaction: type | ΔH (kJ/mol) | Gibbs energy of reaction (kJ/mol)
COC(CC(C)=O)=NCC=O + methanol, CO → COC(CC(C)(O)OC)=NCC=O: addition of methanol to the carbonyl group | -42 | 15
COC(CC(C)=O)=NCC=O + methylamine, CN → CN=CCN=C(CC(C)=O)OC + water, O: imine formation with methylamine | -26 | -19
COC(CC(C)=O)=NCC=O + chlorine, ClCl → CC(=O)CC(=NCC=O)OCCl + hydrogen chloride, Cl: chlorination of a saturated carbon | -116 | -113
COC(CC(C)=O)=NCC=O + hydrogen cyanide, C#N → COC(CC(C)=O)=NCC(O)C#N: addition of hydrogen cyanide to the carbonyl group | -66 | -19
CC(=Cc1ccccc1)[N+](=O)[O-] + methane, C → C=C(C)[N+](=O)[O-] + toluene, Cc1ccccc1: exchange of groups with methane | 24 | 12
CC(=Cc1ccccc1)[N+](=O)[O-] + chlorine, ClCl → CC(=Cc1ccccc1Cl)[N+](=O)[O-] + hydrogen chloride, Cl: chlorination of the aromatic ring | -120 | -118
CC(=Cc1ccccc1)[N+](=O)[O-] + chlorine, ClCl → O=[N+]([O-])C(=Cc1ccccc1)CCl + hydrogen chloride, Cl: chlorination of a saturated carbon | -108 | -104
CC(=Cc1ccccc1)[N+](=O)[O-] + 3 hydrogen, [H][H] → CC(N)=Cc1ccccc1 + 2 water, O: reduction of the nitro group with hydrogen | -464 | -451
CC(=O)NCCCCCCc1ccccc1 + chlorine, ClCl → CC(=O)NCCCCCCc1ccc(Cl)cc1 + hydrogen chloride, Cl: chlorination of the aromatic ring | -123 | -123
CC(=O)NCCCCCCc1ccccc1 + chlorine, ClCl → CC(=O)NCCCCCCc1ccccc1Cl + hydrogen chloride, Cl: chlorination of the aromatic ring | -120 | -123
CC(=O)NCCCCCCc1ccccc1 + water, O → acetic acid, CC(=O)O + NCCCCCCc1ccccc1: hydrolysis of the C(=O)-N bond | 31 | 18
CC(=O)NCCCCCCc1ccccc1 + chlorine, ClCl → CC(=O)NCC(Cl)CCCCc1ccccc1 + hydrogen chloride, Cl: chlorination of a saturated carbon | -137 | -138
BrN1CCC(c2ccccc2)C1 + chlorine, ClCl → ClC1CN(Br)CC1c1ccccc1 + hydrogen chloride, Cl: chlorination of a saturated carbon | -124 | -122
BrN1CCC(c2ccccc2)C1 + nitric acid, O[N+](=O)[O-] → O=[N+]([O-])c1ccccc1C1CCN(Br)C1 + water, O: nitration of the aromatic ring with nitric acid | -120 | -112
BrN1CCC(c2ccccc2)C1 + nitric acid, O[N+](=O)[O-] → O=[N+]([O-])c1cccc(C2CCN(Br)C2)c1 + water, O: nitration of the aromatic ring with nitric acid | -130 | -123
BrN1CCC(c2ccccc2)C1 + chlorine, ClCl → Clc1ccccc1C1CCN(Br)C1 + hydrogen chloride, Cl: chlorination of the aromatic ring | -124 | -121
CC=CC=CN + ethylene, C=C → CC1C=CC(N)CC1: Diels-Alder reaction with ethylene | -145 | -85
CC=CC=CN + bromine, BrBr → CC=CC(Br)C(N)Br: addition of bromine to the C=C bond | -106 | -58
CC=CC=CN + water, O → CC=CCC(N)O: addition of water to the C=C bond | -35 | 13
CC=CC=CN + hydrogen bromide, Br → CC=CCC(N)Br: addition of hydrogen bromide to the C=C bond | -61 | -16